# Bond dissociation enthalpies (computed, gas phase, 298.15 K, some bonds left out, ±0.02 eV)

## CCCC(CN)C(=O)NCC(C)(C)C

bond	radicals formed	bond dissociation enthalpy (eV)
C-C	methyl radical, [CH3] + [CH2]CC(CN)C(=O)NCC(C)(C)C	3.886
C-C	ethyl radical, [CH2]C + [CH2]C(CN)C(=O)NCC(C)(C)C	3.861
C-C	[CH2]CC + CC(C)(C)CNC(=O)[CH]CN	3.667
C-C	CCC[CH]C(=O)NCC(C)(C)C + [CH2]N	3.375
C-N	[CH2]C(CCC)C(=O)NCC(C)(C)C + amino radical, [NH2]	3.812
C-C	CCC[CH]CN + CC(C)(C)CN[C]=O	3.857
C-N	CCCC([C]=O)CN + CC(C)(C)C[NH]	4.257
C-N	CCCC(CN)C([NH])=O + [CH2]C(C)(C)C	4.260
C-C	[CH2]NC(=O)C(CN)CCC + tert-butyl radical, C[C](C)C	3.500
C-C	CCCC(CN)C(=O)NC[C](C)C + methyl radical, [CH3]	3.838
C-H	[CH2]CCC(CN)C(=O)NCC(C)(C)C + hydrogen atom, [H]	4.393
C-H	C[CH]CC(CN)C(=O)NCC(C)(C)C + hydrogen atom, [H]	4.259
C-H	CC[CH]C(CN)C(=O)NCC(C)(C)C + hydrogen atom, [H]	4.290
C-H	CCC[C](CN)C(=O)NCC(C)(C)C + hydrogen atom, [H]	4.078
C-H	CCCC([CH]N)C(=O)NCC(C)(C)C + hydrogen atom, [H]	4.029
N-H	CCCC(C[NH])C(=O)NCC(C)(C)C + hydrogen atom, [H]	4.328
N-H	CCCC(CN)C(=O)[N]CC(C)(C)C + hydrogen atom, [H]	4.707
C-H	CCCC(CN)C(=O)N[CH]C(C)(C)C + hydrogen atom, [H]	4.081
C-H	[CH2]C(C)(C)CNC(=O)C(CN)CCC + hydrogen atom, [H]	4.431

## CCC1CCC(C=O)CC1

bond	radicals formed	bond dissociation enthalpy (eV)
C-C	methyl radical, [CH3] + [CH2]C1CCC(C=O)CC1	3.868
C-C	ethyl radical, [CH2]C + O=CC1CC[CH]CC1	3.811
C-C	CCC1CC[CH]CC1 + formyl radical, [CH]=O	3.598
C-H	[CH2]CC1CCC(C=O)CC1 + hydrogen atom, [H]	4.377
C-H	C[CH]C1CCC(C=O)CC1 + hydrogen atom, [H]	4.278
C-H	CC[C]1CCC(C=O)CC1 + hydrogen atom, [H]	4.226
C-H	CCC1[CH]CC(C=O)CC1 + hydrogen atom, [H]	4.295
C-H	CCC1C[CH]C(C=O)CC1 + hydrogen atom, [H]	4.328
C-H	CCC1CC[C](C=O)CC1 + hydrogen atom, [H]	3.758
C-H	CCC1CCC([C]=O)CC1 + hydrogen atom, [H]	3.864

## CC(=O)OCC(=O)NO

bond	radicals formed	bond dissociation enthalpy (eV)
C-C	methyl radical, [CH3] + O=[C]OCC(=O)NO	4.156
C-O	acetyl radical, C[C]=O + [O]CC(=O)NO	4.284
C-O	CC([O])=O + [CH2]C(=O)NO	3.593
C-N	CC(=O)OC[C]=O + [NH]O	3.409
N-O	CC(=O)OCC([NH])=O + hydroxyl radical, [OH]	3.068
C-H	[CH2]C(=O)OCC(=O)NO + hydrogen atom, [H]	4.276
C-H	CC(=O)O[CH]C(=O)NO + hydrogen atom, [H]	4.020
N-H	CC(=O)OCC(=O)[N]O + hydrogen atom, [H]	3.732
O-H	CC(=O)OCC(=O)N[O] + hydrogen atom, [H]	3.425

## C=CC1=NOCC1

bond	radicals formed	bond dissociation enthalpy (eV)
C-C	vinyl radical, [CH]=C + [C]1=NOCC1	5.204
C-H	[CH]=CC1=NOCC1 + hydrogen atom, [H]	4.844
C-H	C=[C]C1=NOCC1 + hydrogen atom, [H]	4.499
C-H	C=CC1=NO[CH]C1 + hydrogen atom, [H]	4.039
C-H	C=CC1=NOC[CH]1 + hydrogen atom, [H]	3.707

## O=S(=O)(NC1CCCCS1)c1cnncc1C#Cc1nnsc1Br

bond	radicals formed	bond dissociation enthalpy (eV)
N-S	O=[S](=O)c1cnncc1C#Cc1nnsc1Br + [NH]C1CCCCS1	3.416
C-N	[NH]S(=O)(=O)c1cnncc1C#Cc1nnsc1Br + [CH]1CCCCS1	3.863
C-S	O=[S](=O)NC1CCCCS1 + Brc1snnc1C#Cc1[c]cnnc1	3.701
C-C	O=S(=O)(NC1CCCCS1)c1[c]cnnc1 + [C]#Cc1nnsc1Br	6.149
C-C	[C]#Cc1cnncc1S(=O)(=O)NC1CCCCS1 + Brc1[c]nns1	6.333
C-Br	O=S(=O)(NC1CCCCS1)c1cnncc1C#Cc1[c]snn1 + bromine atom, [Br]	3.712
N-H	O=S(=O)([N]C1CCCCS1)c1cnncc1C#Cc1nnsc1Br + hydrogen atom, [H]	4.391
C-H	O=S(=O)(N[C]1CCCCS1)c1cnncc1C#Cc1nnsc1Br + hydrogen atom, [H]	3.997
C-H	O=S(=O)(NC1[CH]CCCS1)c1cnncc1C#Cc1nnsc1Br + hydrogen atom, [H]	4.313
C-H	O=S(=O)(NC1C[CH]CCS1)c1cnncc1C#Cc1nnsc1Br + hydrogen atom, [H]	4.276
C-H	O=S(=O)(NC1CC[CH]CS1)c1cnncc1C#Cc1nnsc1Br + hydrogen atom, [H]	4.281
C-H	O=S(=O)(NC1CCC[CH]S1)c1cnncc1C#Cc1nnsc1Br + hydrogen atom, [H]	4.065
C-H	O=S(=O)(NC1CCCCS1)c1[c]nncc1C#Cc1nnsc1Br + hydrogen atom, [H]	4.833
C-H	O=S(=O)(NC1CCCCS1)c1cnn[c]c1C#Cc1nnsc1Br + hydrogen atom, [H]	4.766

## CN(C)CCCCCC1CC1

bond	radicals formed	bond dissociation enthalpy (eV)
C-N	methyl radical, [CH3] + C[N]CCCCCC1CC1	3.392
C-N	C[N]C + [CH2]CCCCC1CC1	3.429
C-C	[CH2]N(C)C + [CH2]CCCC1CC1	3.499
C-C	[CH2]CN(C)C + [CH2]CCC1CC1	3.840
C-C	[CH2]CCN(C)C + [CH2]CC1CC1	3.849
C-C	[CH2]CCCN(C)C + [CH2]C1CC1	3.735
C-C	[CH2]CCCCN(C)C + [CH]1CC1	4.261
C-H	[CH2]N(C)CCCCCC1CC1 + hydrogen atom, [H]	4.001
C-H	CN(C)[CH]CCCCC1CC1 + hydrogen atom, [H]	3.993
C-H	CN(C)C[CH]CCCC1CC1 + hydrogen atom, [H]	4.266
C-H	CN(C)CC[CH]CCC1CC1 + hydrogen atom, [H]	4.282
C-H	CN(C)CCC[CH]CC1CC1 + hydrogen atom, [H]	4.287
C-H	CN(C)CCCC[CH]C1CC1 + hydrogen atom, [H]	4.220
C-H	CN(C)CCCCC[C]1CC1 + hydrogen atom, [H]	4.601
C-H	CN(C)CCCCCC1[CH]C1 + hydrogen atom, [H]	4.717

## CC(=O)OC1CCC(CCl)CC1

bond	radicals formed	bond dissociation enthalpy (eV)
C-C	methyl radical, [CH3] + O=[C]OC1CCC(CCl)CC1	4.070
C-O	acetyl radical, C[C]=O + [O]C1CCC(CCl)CC1	4.375
C-O	CC([O])=O + ClCC1CC[CH]CC1	3.940
C-C	CC(=O)OC1CC[CH]CC1 + [CH2]Cl	3.841
C-Cl	[CH2]C1CCC(OC(C)=O)CC1 + chlorine atom, [Cl]	3.702
C-H	[CH2]C(=O)OC1CCC(CCl)CC1 + hydrogen atom, [H]	4.271
C-H	CC(=O)O[C]1CCC(CCl)CC1 + hydrogen atom, [H]	4.318
C-H	CC(=O)OC1[CH]CC(CCl)CC1 + hydrogen atom, [H]	4.340
C-H	CC(=O)OC1C[CH]C(CCl)CC1 + hydrogen atom, [H]	4.319
C-H	CC(=O)OC1CC[C](CCl)CC1 + hydrogen atom, [H]	4.158
C-H	CC(=O)OC1CCC([CH]Cl)CC1 + hydrogen atom, [H]	4.245

## CC(=O)C(N)(O)CCC#N

bond	radicals formed	bond dissociation enthalpy (eV)
C-C	methyl radical, [CH3] + N#CCCC(N)(O)[C]=O	3.831
C-C	acetyl radical, C[C]=O + N#CCC[C](N)O	3.460
C-N	CC(=O)[C](O)CCC#N + amino radical, [NH2]	3.150
C-O	CC(=O)[C](N)CCC#N + hydroxyl radical, [OH]	3.462
C-C	CC(=O)[C](N)O + [CH2]CC#N	2.955
C-C	[CH2]C(N)(O)C(C)=O + [CH2]C#N	3.633
C-C	[CH2]CC(N)(O)C(C)=O + [C]#N	5.208
C-H	[CH2]C(=O)C(N)(O)CCC#N + hydrogen atom, [H]	4.153
N-H	CC(=O)C([NH])(O)CCC#N + hydrogen atom, [H]	4.415
O-H	CC(=O)C(N)([O])CCC#N + hydrogen atom, [H]	4.651
C-H	CC(=O)C(N)(O)[CH]CC#N + hydrogen atom, [H]	4.336
C-H	CC(=O)C(N)(O)C[CH]C#N + hydrogen atom, [H]	3.999